Reaction energies, computed (isolated molecules, 298.15 K, ±0.02 eV)

| reaction | heat of reaction (eV) |
| --- | --- |
| N#CC1COCO1 + chlorine (ClCl) -> N#CC1COC(Cl)O1 + hydrogen chloride (Cl) | -1.477 |
| N#CC1COCO1 + water (O) -> NC(=O)C1COCO1 | -1.037 |
| N#CCC1COCO1 + water (O) -> NC(=O)CC1COCO1 | -0.787 |
| N#CCC1COCO1 + chlorine (ClCl) -> N#CC(Cl)C1COCO1 + hydrogen chloride (Cl) | -0.995 |